## Calculated proton affinities of OCCCSSCc1cccs1 (isolated molecules, 298.15 K, machine-learned potential, ±0.5 kcal/mol)

| ion formed | atom | proton affinity (kcal/mol) |
| --- | --- | --- |
| [OH2+]CCCSSCc1cccs1 | O | 207.5 |
| OCCC[SH+]SCc1cccs1 | S | 198.8 |
| OCCCS[SH+]Cc1cccs1 | S | 197.8 |